Calculated geometry and vibrations of COC(=O)[C@@H]1C[C@H](Sc2cnnnc2)CCO1, C10H13N3O3S (gas phase, Å, at the energy minimum):

Harmonic vibrations (cm^-1): 22, 26, 45, 62, 90, 116, 148, 159, 164, 188, 233, 252, 285, 318, 321, 373, 386, 396, 428, 443, 474, 505, 553, 668, 716, 762, 768, 778, 808, 843, 882, 915, 933, 947, 952, 966, 987, 1014, 1045, 1059, 1080, 1084, 1115, 1135, 1175, 1183, 1186, 1204, 1207, 1218, 1225, 1246, 1289, 1302, 1319, 1349, 1374, 1383, 1384, 1396, 1406, 1420, 1479, 1481, 1495, 1497, 1509, 1510, 1537, 1570, 1827, 2985, 2988, 3038, 3046, 3054, 3068, 3102, 3114, 3124, 3152, 3183, 3185, 3203
Zero-point energy: 6.376 eV
Entropy at 298.15 K (vibrations below 60 cm^-1 counted as 60): 538.9 J/(mol K)
Rotational constants (GHz): 0.625, 0.245, 0.190

30
COC(=O)[C@@H]1C[C@H](Sc2cnnnc2)CCO1
H -0.923 -1.280 4.457
O 1.827 -2.081 -0.250
H -1.496 -2.563 3.353
C 1.471 -0.625 -2.163
H -3.034 2.580 -2.768
C -2.555 2.866 -1.840
C -1.383 2.252 -1.404
N -3.158 3.832 -1.155
H 0.050 -2.756 4.195
N -2.648 4.246 -0.002
N -1.544 3.709 0.477
C -0.037 -0.533 -0.182
H 1.211 1.081 -0.900
O 0.332 -3.304 1.641
H -0.705 -1.283 -0.610
H 0.853 -1.370 -2.670
S -0.648 1.025 -2.403
C 2.472 -1.336 -1.265
C 0.460 -2.113 1.678
C -0.628 -2.038 3.741
H -0.614 0.093 0.497
H 3.064 -2.050 -1.832
H 3.153 -0.604 -0.812
H 1.719 -0.507 1.075
H -0.020 2.369 0.285
C 0.590 0.280 -1.308
C -0.915 2.739 -0.192
H 1.998 -0.045 -2.921
C 1.071 -1.251 0.593
O 0.036 -1.332 2.684